# Geometry, calculated (isolated molecules, Å, at the energy minimum)

## C[C@H]1COc2cncc(O)c2[C@H](C(F)(F)F)C1, C11H12F3NO2

Rotational constants (GHz): 0.626, 0.455, 0.335

29
C[C@H]1COc2cncc(O)c2[C@H](C(F)(F)F)C1
H -2.9147 -2.9381 -0.0266
F -1.8454 1.8724 -1.9369
C -1.0115 1.8669 -0.8856
F -1.7677 1.8224 0.2136
H -2.7351 -2.3643 -1.6843
C 1.5993 0.3927 2.4667
H -1.5964 -1.9908 1.7642
H 1.3487 0.0304 3.4544
C -0.6849 -0.6266 -1.2837
H 4.0754 1.8259 0.9335
O 2.5442 1.7791 -1.2346
N 2.7949 0.9442 2.2912
H -0.0381 -2.1000 0.9297
C 0.9437 0.7421 0.1677
H -1.4225 -3.2535 -0.9150
F -0.3797 3.0458 -0.8785
H -1.2308 -0.5295 -2.2230
H 0.1200 -1.3451 -1.4637
C 3.0935 1.3852 1.0712
C -0.0179 0.7220 -0.9957
C -0.9208 -1.4700 1.0874
O -0.5401 -0.2890 1.7914
H 0.5600 0.9789 -1.8832
C 0.6561 0.2640 1.4468
H -2.4367 -0.5054 -0.0376
C 2.2119 1.3075 0.0004
C -2.2097 -2.5169 -0.7426
C -1.6225 -1.2059 -0.2310
H 3.4265 2.1555 -1.1960

## C1CC[C@]23CCS[C@@H]2NC[C@H]3C1, C10H17NS

Rotational constants (GHz): 1.327, 0.758, 0.588

29
C1CC[C@]23CCS[C@@H]2NC[C@H]3C1
C -1.4764 -2.3693 -0.2085
C -0.0716 -0.3069 1.5066
H -2.1863 -0.3152 -0.0160
H -0.6334 -1.1191 1.9701
H 1.4073 0.1093 -2.4758
H -2.0461 -2.5527 0.6988
C -0.3023 2.2748 1.0220
H -0.8789 1.9011 -1.0622
H 2.7452 0.8514 -1.5620
C 0.0247 -0.4484 -0.0157
C -0.8001 1.0299 1.7885
C 0.8643 0.7742 -0.4419
S 0.2191 -3.0897 0.0650
H 0.3851 -1.6332 -1.7121
H 0.5631 2.8949 -0.8654
H 0.9265 -0.3152 1.9466
H 1.5399 0.9138 0.4076
H 0.6173 2.6307 1.4932
H -1.0396 3.0711 1.1359
H -1.8599 0.8931 1.5669
C 0.8125 -1.5686 -0.6997
C 0.0264 2.0330 -0.4651
H -1.9528 -2.9032 -1.0264
H -0.7498 1.2432 2.8575
C 1.8501 0.2383 -1.4793
N 2.1685 -1.0767 -0.8452
H 2.6978 -1.6613 -1.4808
C -1.3738 -0.8364 -0.5161
H -1.4771 -0.6631 -1.5867

## C1CC[C@]23CCS[C@@H]2NC[C@@H]3C1, C10H17NS

Rotational constants (GHz): 1.432, 0.728, 0.605

29
C1CC[C@]23CCS[C@@H]2NC[C@@H]3C1
H 2.8320 0.1482 -0.0243
H 1.7857 -0.7486 1.7365
C 0.7752 -1.1493 1.6498
C -0.5564 0.0264 0.0479
H -1.4166 0.3741 -1.9388
H 3.0070 -0.1203 -1.7469
H -3.7228 0.9138 -0.5355
H -1.8989 -0.9760 1.3601
H 1.9136 2.0745 -1.2792
C -1.2621 -0.0809 1.3908
H -2.2272 -0.8626 -0.9774
H 2.1228 -2.1580 -0.5691
C -2.6831 1.1753 -0.3567
H 0.8485 1.4360 0.8811
C -1.7203 0.1029 -0.9277
H -0.3186 -2.1007 0.0448
H 1.0519 -1.5572 -1.8192
C 1.4713 -1.3226 -0.8367
C 0.3250 -1.2245 0.1641
H -2.4972 2.1512 -0.8002
C 1.3416 1.1497 -1.1938
C 0.3249 1.2806 -0.0636
H -0.4993 -0.6300 3.2075
H 0.8272 1.0092 -2.1502
C 2.2720 -0.0298 -0.9460
H 0.7754 -2.1444 2.0981
H -0.3006 2.1598 -0.2140
N -0.1787 -0.2314 2.3373
S -2.3922 1.3348 1.4612

## O=S(=O)(NC[C@H]1C[C@H]2C[C@H](Cl)CCC[C@H]12)c1ccnnn1, C13H19ClN4O2S

Rotational constants (GHz): 0.383, 0.179, 0.151

40
O=S(=O)(NC[C@H]1C[C@H]2C[C@H](Cl)CCC[C@H]12)c1ccnnn1
H 0.6270 2.3867 1.7315
H -1.8067 2.9103 1.5950
H 1.1948 0.0878 2.7036
C 1.3472 0.0089 -2.7375
C 0.0110 0.4541 0.9776
C -2.4349 -0.3394 1.5577
H -3.1166 -0.2948 2.4081
H -1.9281 1.9896 0.0791
C -1.4012 2.0717 1.0328
C 0.1321 1.9857 0.8430
C 0.6577 -1.8209 1.8546
C -1.3261 0.6863 1.7110
H 2.0149 -0.2963 1.1919
H 1.3885 -2.3204 2.4924
N 1.9197 -2.5490 -2.2653
H -0.8930 -1.5695 3.3714
H -0.8033 -3.1603 2.6469
H -1.0950 0.8306 2.7694
O 2.3083 2.3836 -2.8971
N 1.9664 -0.3398 -1.6111
H 1.8475 2.3127 -0.4071
H -3.0285 -0.1369 0.6639
C 0.7977 2.5974 -0.3714
C -1.8735 -1.7557 1.4541
C -0.7409 -2.0959 2.4256
C 1.0559 -0.3531 1.7109
O 0.1520 1.8627 -4.0471
C 0.9705 -0.9019 -3.7014
C 1.3025 -2.2102 -3.4010
H 1.0778 -3.0317 -4.0660
N 0.1901 2.1378 -1.6205
H -0.1853 0.0321 -0.0139
Cl -3.2453 -2.9086 1.6703
H 0.7515 3.6870 -0.3228
S 1.0335 1.7551 -2.9303
H -1.5299 -1.9472 0.4387
H 0.7312 -2.3061 0.8772
H 0.4610 -0.6011 -4.6036
N 2.2373 -1.6137 -1.3858
H -0.7678 2.3724 -1.8250